**Computed conformers of C=C[C@@H](COC)C[C@H](C=C)C(F)(F)F (gas phase, atoms numbered as in the SMILES, hydrogens last, ±0.1 kcal/mol)**

conformer,shape,energy above the lowest (kcal/mol)
1,C1-C2-C3-C4 121°; C2-C3-C4-O5 70°; C3-C4-O5-C6 -178°; C2-C3-C7-C8 -178°; C3-C7-C8-C9 -60°,0.00
2,C1-C2-C3-C4 -117°; C2-C3-C4-O5 -164°; C3-C4-O5-C6 179°; C2-C3-C7-C8 167°; C3-C7-C8-C9 -67°,0.50
3,C1-C2-C3-C4 121°; C2-C3-C4-O5 62°; C3-C4-O5-C6 -179°; C2-C3-C7-C8 59°; C3-C7-C8-C9 -167°,0.87
4,C1-C2-C3-C4 117°; C2-C3-C4-O5 -166°; C3-C4-O5-C6 83°; C2-C3-C7-C8 173°; C3-C7-C8-C9 -65°,1.28
5,C1-C2-C3-C4 119°; C2-C3-C4-O5 -179°; C3-C4-O5-C6 179°; C2-C3-C7-C8 59°; C3-C7-C8-C9 -167°,1.54